## Heats of reaction, computed (gas phase, 298.15 K, machine-learned potential, ±0.5 kcal/mol)

reaction: ΔH (kcal/mol), ΔG (kcal/mol)
- N#CC1=CC(N)C1 + water (O) -> N#CC1(O)CC(N)C1: -12.6, -1.2
- N#CC1=CC(N)C1 + hydrogen chloride (Cl) -> N#CC1(Cl)CC(N)C1: -14.6, -3.6
- N#CC1=CC(N)C1 + methane (C) -> hydrogen cyanide (C#N) + CC1=CC(N)C1: 9.2, 8.5
- N#CC1=CC(N)C1 + chlorine (ClCl) -> N#CC1=CC(N)C1Cl + hydrogen chloride (Cl): -29.8, -29.4
- N#CC1=CC(N)C1 + water (O) -> N#CC1CC(N)C1O: -15.9, -4.3
- N#CC1=CC(N)C1 + hydrogen bromide (Br) -> N#CC1(Br)CC(N)C1: -16.5, -5.6
- N#CC1=CC(N)C1 + hydrogen ([H][H]) -> N#CC1CC(N)C1: -32.6, -23.7
- N#CC1=CCC1 + chlorine (ClCl) -> N#CC1=CC(Cl)C1 + hydrogen chloride (Cl): -28.6, -28.3
- N#CC1=CCC1 + hydrogen chloride (Cl) -> N#CC1(Cl)CCC1: -13.8, -2.8
- N#CC1=CCC1 + hydrogen bromide (Br) -> N#CC1(Br)CCC1: -15.7, -4.7
- N#CC1=CCC1 + water (O) -> NC(=O)C1=CCC1: -16.9, -6.8
- N#CC1=CCC1 + methane (C) -> hydrogen cyanide (C#N) + CC1=CCC1: 8.5, 8.0
- N#CC1=CCC1 + hydrogen chloride (Cl) -> N#CC1CCC1Cl: -17.4, -6.6
- N#CC1=CCC1 + hydrogen bromide (Br) -> N#CC1CCC1Br: -19.0, -8.2
- N#CC1=CCC1 + chlorine (ClCl) -> N#CC1=CCC1Cl + hydrogen chloride (Cl): -28.4, -28.1
- N#CC1C=CC1 + hydrogen ([H][H]) -> cyanocyclobutane (N#CC1CCC1): -33.7, -24.9
- N#CC1C=CC1 + water (O) -> N#CC1CCC1O: -16.8, -5.6
- N#CC1C=CC1 + water (O) -> NC(=O)C1C=CC1: -17.6, -6.5
- N#CC1C=CC1 + water (O) -> N#CC1CC(O)C1: -15.6, -4.4
- N#CC1C=CC1 + hydrogen bromide (Br) -> N#CC1CC(Br)C1: -21.5, -10.8
- N#CC1C=CC1 + bromine (BrBr) -> N#CC1CC(Br)C1Br: -32.4, -21.3
- N#CC1C=CC1 + hydrogen chloride (Cl) -> N#CC1CC(Cl)C1: -19.9, -9.2
- N#CC1C=CC1 + hydrogen chloride (Cl) -> N#CC1CCC1Cl: -19.9, -9.2